Enthalpies of homolysis (computed, gas phase, 298.15 K, ±0.5 kcal/mol)

C=COCC=COC(F)(F)F:

bond,radicals formed,enthalpy of homolysis (kcal/mol)
C-O,[CH]=C (vinyl radical) + [O]CC=COC(F)(F)F,101.3
C-O,C=C[O] + [CH2]C=COC(F)(F)F,49.5
C-C,[CH2]OC=C + [CH]=COC(F)(F)F,102.1
C-O,[CH]=CCOC=C + [O]C(F)(F)F,109.7
C-O,C=COCC=C[O] + F[C](F)F,78.1
C-F,C=COCC=CO[C](F)F + [F] (fluorine atom),128.0
C-H,[CH]=COCC=COC(F)(F)F + [H] (hydrogen atom),112.9
C-H,C=[C]OCC=COC(F)(F)F + [H] (hydrogen atom),110.6
C-H,C=CO[CH]C=COC(F)(F)F + [H] (hydrogen atom),83.0
C-H,C=COC[C]=COC(F)(F)F + [H] (hydrogen atom),113.7
C-H,C=COCC=[C]OC(F)(F)F + [H] (hydrogen atom),112.9

O=[N+]([O-])c1ccc(C2CC2)[nH]1:

bond,radicals formed,enthalpy of homolysis (kcal/mol)
C-C,O=[N+]([O-])c1cc[c][nH]1 + [CH]1CC1,121.3
C-H,O=[N+]([O-])c1[c]cc(C2CC2)[nH]1 + [H] (hydrogen atom),121.4
C-H,O=[N+]([O-])c1c[c]c(C2CC2)[nH]1 + [H] (hydrogen atom),119.8
C-H,O=[N+]([O-])c1ccc([C]2CC2)[nH]1 + [H] (hydrogen atom),95.0
C-H,O=[N+]([O-])c1ccc(C2[CH]C2)[nH]1 + [H] (hydrogen atom),108.7
N-H,O=[N+]([O-])C1=CC=C(C2CC2)[N]1 + [H] (hydrogen atom),91.8
C-N,O=[N+][O-] + [c]1ccc(C2CC2)[nH]1,82.1

NCC(=O)c1cccc(Br)c1:

bond,radicals formed,enthalpy of homolysis (kcal/mol)
C-N,[NH2] (amino radical) + [CH2]C(=O)c1cccc(Br)c1,80.6
C-C,[CH2]N + O=[C]c1cccc(Br)c1,77.8
C-C,NC[C]=O + Brc1c[c]ccc1,97.0
C-Br,NCC(=O)c1c[c]ccc1 + [Br] (bromine atom),81.6
N-H,[NH]CC(=O)c1cccc(Br)c1 + [H] (hydrogen atom),100.4
C-H,N[CH]C(=O)c1cccc(Br)c1 + [H] (hydrogen atom),75.1
C-H,NCC(=O)c1[c]ccc(Br)c1 + [H] (hydrogen atom),112.3
C-H,NCC(=O)c1c[c]cc(Br)c1 + [H] (hydrogen atom),112.8
C-H,NCC(=O)c1cc[c]c(Br)c1 + [H] (hydrogen atom),114.2
C-H,NCC(=O)c1[c]c(Br)ccc1 + [H] (hydrogen atom),112.8

CNC1CCCC1N:

bond,radicals formed,enthalpy of homolysis (kcal/mol)
C-N,[CH3] (methyl radical) + [NH]C1CCCC1N,81.4
C-N,C[NH] + NC1[CH]CCC1,82.1
C-N,CNC1[CH]CCC1 + [NH2] (amino radical),85.6
C-H,[CH2]NC1CCCC1N + [H] (hydrogen atom),92.0
N-H,C[N]C1CCCC1N + [H] (hydrogen atom),94.5
C-H,CN[C]1CCCC1N + [H] (hydrogen atom),88.9
C-H,CNC1[CH]CCC1N + [H] (hydrogen atom),97.6
C-H,CNC1C[CH]CC1N + [H] (hydrogen atom),96.2
C-H,CNC1CC[CH]C1N + [H] (hydrogen atom),96.7
C-H,CNC1CCC[C]1N + [H] (hydrogen atom),89.6
N-H,CNC1CCCC1[NH] + [H] (hydrogen atom),99.9